Electron affinities of radicals, computed (isolated molecules, 298.15 K, machine-learned potential, ±0.5 kcal/mol):

radical	anion	electron affinity (kcal/mol)
CSC1C[N]COC1	CSC1C[N-]COC1	34.2
CSC1[N]C1P(C)CF	CSC1[N-]C1P(C)CF	42.8
CSC1NCCC1C[NH]	CSC1NCCC1C[NH-]	26.2
CSC1NCCC1[NH]	CSC1NCCC1[NH-]	27.5
CSCC1CC1[S]	CSCC1CC1[S-]	51.2